**Interaction energies (computed, isolated molecules, molecules kept rigid in the shapes that they have in contact, zero with the same shapes far apart, machine-learned potential, ±0.4 kJ/mol)**

C1CCCC1 (cyclopentane) and CP (methylphosphine), C···P

distance (Å)  interaction energy (kJ/mol)
3.57          -4.6
3.77          -8.8
3.97          -9.8
4.17          -9.3
4.37          -8.2
4.67          -6.3
4.97          -4.7
5.47          -2.8
5.97          -1.7
6.97          -0.7
7.97          -0.3
9.97          -0.1

O=CC=C=CF and c1ccsc1 (thiophene), C···S

distance (Å)  interaction energy (kJ/mol)
3.27          -9.8
3.47          -16.3
3.67          -17.8
3.87          -17.0
4.07          -15.1
4.37          -12.0
4.67          -9.2
5.17          -5.8
5.67          -3.7
6.67          -1.7
7.67          -0.9
9.67          -0.3